**Conformers of CC(=O)Cc1nncc(C(N)=O)n1, computed (isolated molecules, atoms numbered as in the SMILES, hydrogens last, machine-learned potential, ±0.4 kJ/mol)**

conformer,shape,energy above the lowest (kJ/mol)
1,C1-C2-C4-C5 174°; C2-C4-C5-N6 -100°; C8-C9-C10-N11 178°; C9-C10-N11-H20 -3°,0.00
2,C1-C2-C4-C5 179°; C2-C4-C5-N6 102°; C8-C9-C10-N11 -179°; C9-C10-N11-H20 3°,0.10
3,C1-C2-C4-C5 -83°; C2-C4-C5-N6 90°; C8-C9-C10-N11 -178°; C9-C10-N11-H20 2°,1.61
4,C1-C2-C4-C5 -46°; C2-C4-C5-N6 109°; C8-C9-C10-N11 180°; C9-C10-N11-H20 1°,1.62
5,C1-C2-C4-C5 -76°; C2-C4-C5-N6 98°; C8-C9-C10-N11 -178°; C9-C10-N11-H20 179°,1.66